Geometry, calculated (gas phase, Å, at the energy minimum)

N[C@@H]1CCC[C@H](C2CC2)C1, C9H17N

27
C9H17N
N -0.23 -3.20 0.24
C -0.11 -1.82 0.68
C -1.40 -1.38 1.35
C -1.34 0.09 1.76
C -1.04 0.97 0.55
C 0.25 0.55 -0.15
C 0.52 1.40 -1.36
C 1.93 1.59 -1.84
C 1.19 2.73 -1.19
C 0.18 -0.93 -0.53
H -0.38 -3.81 1.03
H 0.64 -3.51 -0.20
H 0.71 -1.68 1.40
H -2.22 -1.55 0.65
H -1.59 -2.01 2.22
H -2.28 0.38 2.22
H -0.56 0.22 2.51
H -0.97 2.02 0.85
H -1.87 0.90 -0.16
H 1.08 0.69 0.55
H -0.24 1.35 -2.13
H 2.12 1.64 -2.90
H 2.71 1.11 -1.26
H 1.49 3.02 -0.19
H 0.88 3.55 -1.82
H -0.62 -1.09 -1.26
H 1.12 -1.23 -1.00

Rotational constants (GHz): 2.401, 0.820, 0.650

CC[C@@H](CC[C@@H]1C[C@H](/C=N\O)CCN1)c1ncc(C#N)[nH]1, C15H23N5O

44
C15H23N5O
C -1.30 -4.00 1.36
C -1.20 -2.91 0.30
C 0.19 -2.80 -0.35
C 0.15 -2.01 -1.67
C -0.76 -0.77 -1.74
C -0.44 0.42 -0.85
C -1.49 1.51 -1.00
C -1.15 2.74 -0.16
C -2.15 3.83 -0.37
N -2.44 4.77 0.45
O -1.69 4.65 1.63
C 0.27 3.23 -0.49
C 1.27 2.09 -0.33
N 0.92 0.90 -1.12
C 1.25 -2.33 0.60
N 1.68 -3.00 1.66
C 2.64 -2.23 2.23
C 2.81 -1.07 1.50
C 3.66 0.04 1.67
N 4.34 0.97 1.79
N 1.92 -1.16 0.46
H -2.32 -4.04 1.76
H -0.61 -3.82 2.18
H -1.07 -4.97 0.93
H -1.92 -3.11 -0.49
H -1.47 -1.94 0.74
H 0.49 -3.82 -0.61
H -0.22 -2.69 -2.44
H 1.16 -1.74 -1.97
H -0.75 -0.42 -2.78
H -1.79 -1.07 -1.54
H -0.44 0.09 0.20
H -1.54 1.80 -2.06
H -2.47 1.12 -0.73
H -1.17 2.46 0.90
H -2.69 3.89 -1.30
H -2.02 5.39 2.15
H 0.54 4.06 0.16
H 0.29 3.59 -1.52
H 1.31 1.78 0.72
H 2.27 2.40 -0.61
H 1.01 1.11 -2.11
H 3.18 -2.53 3.11
H 1.74 -0.43 -0.26

Rotational constants (GHz): 0.403, 0.192, 0.156

O/C(=C/C1CCC1)Cc1ccco1, C11H14O2

27
C11H14O2
O 2.80 -1.14 0.76
C 1.46 -0.91 0.66
C 0.81 -0.00 1.39
C -0.64 0.32 1.28
C -1.51 0.36 2.56
C -2.27 1.56 1.96
C -1.05 1.80 1.04
C 0.85 -1.80 -0.39
C 0.76 -1.12 -1.71
C 0.85 0.17 -2.12
C 0.63 0.17 -3.53
C 0.41 -1.13 -3.87
O 0.49 -1.93 -2.78
H 3.18 -0.52 1.39
H 1.38 0.58 2.11
H -1.12 -0.30 0.53
H -0.90 0.67 3.42
H -2.06 -0.54 2.82
H -2.57 2.36 2.63
H -3.13 1.23 1.39
H -1.23 2.12 0.01
H -0.34 2.48 1.51
H -0.14 -2.12 -0.07
H 1.47 -2.69 -0.48
H 1.05 1.01 -1.48
H 0.63 1.01 -4.20
H 0.21 -1.62 -4.80

Rotational constants (GHz): 1.197, 0.483, 0.394

C[S@@](=O)C[C@@H](F)c1ccc(F)cc1, C9H10F2OS

23
C9H10F2OS
C 0.32 0.70 -3.57
S -0.31 0.80 -1.89
O -1.78 0.97 -1.99
C -0.04 -0.94 -1.49
C -0.77 -1.28 -0.20
F -0.57 -2.65 0.01
C -0.28 -0.51 0.99
C -0.95 0.65 1.39
C -0.48 1.40 2.45
C 0.66 0.97 3.11
F 1.12 1.69 4.15
C 1.34 -0.17 2.75
C 0.87 -0.91 1.67
H -0.28 -0.02 -4.13
H 1.37 0.41 -3.54
H 0.22 1.69 -4.00
H -0.43 -1.54 -2.31
H 1.04 -1.10 -1.37
H -1.84 -1.13 -0.34
H -1.83 0.96 0.85
H -0.98 2.30 2.78
H 2.22 -0.47 3.30
H 1.38 -1.82 1.38

Rotational constants (GHz): 1.178, 0.402, 0.346